# Enthalpies of homolysis (calculated, isolated molecules, 298.15 K, machine-learned potential, ±0.5 kcal/mol)

## OCCC=Cc1ccccc1

| bond | radicals formed | enthalpy of homolysis (kcal/mol) |
| --- | --- | --- |
| C-C | [CH2]O + [CH2]C=Cc1ccccc1 | 68.6 |
| C-H | OC[CH]C=Cc1ccccc1 + hydrogen atom ([H]) | 82.4 |
| C-H | O[CH]CC=Cc1ccccc1 + hydrogen atom ([H]) | 94.9 |
| C-O | hydroxyl radical ([OH]) + [CH2]CC=Cc1ccccc1 | 95.5 |
| C-C | [CH2]CO + [CH]=Cc1ccccc1 | 102.3 |
| C-H | OCCC=[C]c1ccccc1 + hydrogen atom ([H]) | 104.3 |
| O-H | [O]CCC=Cc1ccccc1 + hydrogen atom ([H]) | 106.1 |
| C-H | OCC[C]=Cc1ccccc1 + hydrogen atom ([H]) | 108.0 |
| C-H | OCCC=Cc1[c]cccc1 + hydrogen atom ([H]) | 112.0 |
| C-H | OCCC=Cc1c[c]ccc1 + hydrogen atom ([H]) | 112.6 |
| C-H | OCCC=Cc1cc[c]cc1 + hydrogen atom ([H]) | 113.0 |
| C-C | [CH]=CCCO + phenyl radical ([c]1ccccc1) | 116.7 |

## SC=CCC1CC1

| bond | radicals formed | enthalpy of homolysis (kcal/mol) |
| --- | --- | --- |
| S-H | [S]C=CCC1CC1 + hydrogen atom ([H]) | 79.5 |
| C-C | [CH2]C=CS + [CH]1CC1 | 81.3 |
| C-H | SC=C[CH]C1CC1 + hydrogen atom ([H]) | 81.7 |
| C-S | sulfanyl radical ([SH]) + [CH]=CCC1CC1 | 86.8 |
| C-C | [CH]=CS + [CH2]C1CC1 | 98.3 |
| C-H | S[C]=CCC1CC1 + hydrogen atom ([H]) | 104.7 |
| C-H | SC=CC[C]1CC1 + hydrogen atom ([H]) | 106.4 |
| C-H | SC=[C]CC1CC1 + hydrogen atom ([H]) | 108.0 |
| C-H | SC=CCC1[CH]C1 + hydrogen atom ([H]) | 108.9 |

## SC=CCCc1ccccc1

| bond | radicals formed | enthalpy of homolysis (kcal/mol) |
| --- | --- | --- |
| C-C | [CH2]C=CS + benzyl radical ([CH2]c1ccccc1) | 61.2 |
| S-H | [S]C=CCCc1ccccc1 + hydrogen atom ([H]) | 80.2 |
| C-H | SC=C[CH]Cc1ccccc1 + hydrogen atom ([H]) | 84.7 |
| C-S | sulfanyl radical ([SH]) + [CH]=CCCc1ccccc1 | 87.7 |
| C-H | SC=CC[CH]c1ccccc1 + hydrogen atom ([H]) | 89.0 |
| C-C | [CH]=CS + [CH2]Cc1ccccc1 | 102.4 |
| C-C | [CH2]CC=CS + phenyl radical ([c]1ccccc1) | 104.0 |
| C-H | S[C]=CCCc1ccccc1 + hydrogen atom ([H]) | 104.2 |
| C-H | SC=[C]CCc1ccccc1 + hydrogen atom ([H]) | 107.1 |
| C-H | SC=CCCc1[c]cccc1 + hydrogen atom ([H]) | 112.4 |
| C-H | SC=CCCc1c[c]ccc1 + hydrogen atom ([H]) | 112.5 |
| C-H | SC=CCCc1cc[c]cc1 + hydrogen atom ([H]) | 112.9 |

## SCC=CCCl

| bond | radicals formed | enthalpy of homolysis (kcal/mol) |
| --- | --- | --- |
| C-S | sulfanyl radical ([SH]) + [CH2]C=CCCl | 60.1 |
| C-Cl | [CH2]C=CCS + chlorine atom ([Cl]) | 69.3 |
| C-H | S[CH]C=CCCl + hydrogen atom ([H]) | 82.2 |
| C-H | SCC=C[CH]Cl + hydrogen atom ([H]) | 83.9 |
| S-H | [S]CC=CCCl + hydrogen atom ([H]) | 87.8 |
| C-C | [CH2]S + [CH]=CCCl | 95.9 |
| C-C | [CH]=CCS + [CH2]Cl | 99.8 |
| C-H | SC[C]=CCCl + hydrogen atom ([H]) | 108.6 |
| C-H | SCC=[C]CCl + hydrogen atom ([H]) | 109.1 |

## SCC=Cc1ccncc1

| bond | radicals formed | enthalpy of homolysis (kcal/mol) |
| --- | --- | --- |
| C-S | sulfanyl radical ([SH]) + [CH2]C=Cc1ccncc1 | 56.2 |
| C-H | S[CH]C=Cc1ccncc1 + hydrogen atom ([H]) | 78.5 |
| S-H | [S]CC=Cc1ccncc1 + hydrogen atom ([H]) | 87.7 |
| C-C | [CH2]S + [CH]=Cc1ccncc1 | 95.5 |
| C-H | SCC=[C]c1ccncc1 + hydrogen atom ([H]) | 105.0 |
| C-H | SCC=Cc1c[c]ncc1 + hydrogen atom ([H]) | 107.3 |
| C-H | SC[C]=Cc1ccncc1 + hydrogen atom ([H]) | 109.7 |
| C-H | SCC=Cc1[c]cncc1 + hydrogen atom ([H]) | 112.7 |
| C-C | [CH]=CCS + [c]1ccncc1 | 116.6 |

## [N-]=[N+]=CC=CCC(N)=O

| bond | radicals formed | enthalpy of homolysis (kcal/mol) |
| --- | --- | --- |
| C-C | [CH2]C=CC=[N+]=[N-] + N[C]=O | 66.1 |
| C-H | [N-]=[N+]=CC=C[CH]C(N)=O + hydrogen atom ([H]) | 75.1 |
| C-H | [N-]=[N+]=C[C]=CCC(N)=O + hydrogen atom ([H]) | 90.0 |
| C-H | [N-]=[N+]=[C]C=CCC(N)=O + hydrogen atom ([H]) | 91.7 |
| C-C | [CH]=CC=[N+]=[N-] + [CH2]C(N)=O | 98.9 |
| C-N | [N-]=[N+]=CC=CC[C]=O + amino radical ([NH2]) | 99.0 |
| C-C | [CH]=[N+]=[N-] + [CH]=CCC(N)=O | 103.3 |
| C-H | [N-]=[N+]=CC=[C]CC(N)=O + hydrogen atom ([H]) | 109.8 |
| N-H | [N-]=[N+]=CC=CCC([NH])=O + hydrogen atom ([H]) | 112.4 |

## [N-]=[N+]=CC=CCO

| bond | radicals formed | enthalpy of homolysis (kcal/mol) |
| --- | --- | --- |
| C-O | [CH2]C=CC=[N+]=[N-] + hydroxyl radical ([OH]) | 72.8 |
| C-H | [N-]=[N+]=CC=C[CH]O + hydrogen atom ([H]) | 74.9 |
| C-H | [N-]=[N+]=C[C]=CCO + hydrogen atom ([H]) | 92.0 |
| C-H | [N-]=[N+]=[C]C=CCO + hydrogen atom ([H]) | 93.3 |
| C-C | [CH]=CC=[N+]=[N-] + [CH2]O | 99.0 |
| C-C | [CH]=[N+]=[N-] + [CH]=CCO | 102.9 |
| O-H | [N-]=[N+]=CC=CC[O] + hydrogen atom ([H]) | 105.4 |
| C-H | [N-]=[N+]=CC=[C]CO + hydrogen atom ([H]) | 110.8 |

## [N-]=[N+]=NC(=O)C=CCBr

| bond | radicals formed | enthalpy of homolysis (kcal/mol) |
| --- | --- | --- |
| C-Br | [CH2]C=CC(=O)N=[N+]=[N-] + bromine atom ([Br]) | 52.5 |
| C-N | [N]=[N+]=[N-] + O=[C]C=CCBr | 78.3 |
| C-H | [N-]=[N+]=NC(=O)C=C[CH]Br + hydrogen atom ([H]) | 82.5 |
| C-C | [CH]=CC(=O)N=[N+]=[N-] + [CH2]Br | 101.5 |
| C-C | [N-]=[N+]=N[C]=O + [CH]=CCBr | 102.4 |
| C-H | [N-]=[N+]=NC(=O)C=[C]CBr + hydrogen atom ([H]) | 108.0 |
| C-H | [N-]=[N+]=NC(=O)[C]=CCBr + hydrogen atom ([H]) | 113.0 |